Tautomers, computed (isolated molecules, 298.15 K, machine-learned potential, ±0.03 eV):

tautomer A,tautomer B,ΔH (A to B) (eV),ΔG (A to B) (eV)
O=Cc1nc(=S)cc(-c2ccccc2)[nH]1,O=Cc1nc(S)cc(-c2ccccc2)n1,-0.275,-0.289
O=CC1=NC(=S)CC(c2ccccc2)=N1,O=Cc1nc(S)cc(-c2ccccc2)n1,-1.089,-1.086
O=Cc1nc(-c2ccccc2)cc(=S)[nH]1,O=Cc1nc(S)cc(-c2ccccc2)n1,0.114,0.088
CC(=O)NC=C(O)N(C)COC(C)=O,CC(=O)NCC(=O)N(C)COC(C)=O,-0.764,-0.845
C=C(O)NC=C(O)N(C)COC(=C)O,CC(=O)NCC(=O)N(C)COC(C)=O,-3.091,-3.189
CC(=O)OCN(C)C(O)=CN=C(C)O,CC(=O)NCC(=O)N(C)COC(C)=O,-1.221,-1.277
C=C(O)OCN(C)C(=O)CN=C(C)O,CC(=O)NCC(=O)N(C)COC(C)=O,-1.641,-1.715
C#CC=C(O)N(C)CN,C#CCC(=O)N(C)CN,-0.587,-0.597
CC(=O)C1=CNC(=Cc2ccccc2)N=C1,CC(=O)c1cnc(Cc2ccccc2)nc1,-0.656,-0.663
CC(=O)C1C=NC(=Cc2ccccc2)N=C1,CC(=O)c1cnc(Cc2ccccc2)nc1,-1.147,-1.154
C=C(O)C1=CNC(=Cc2ccccc2)N=C1,CC(=O)c1cnc(Cc2ccccc2)nc1,-1.228,-1.246
CC(O)=c1cnc(=Cc2ccccc2)nc1,CC(=O)c1cnc(Cc2ccccc2)nc1,-1.095,-1.104
CC(O)=C(CO)CO,CC(=O)C(CO)CO,-0.548,-0.514
C=C(O)C(CO)CO,CC(=O)C(CO)CO,-0.545,-0.573
CC(=O)Oc1cccc(C(O)=NCCl)c1,CC(=O)Oc1cccc(C(=O)NCCl)c1,-0.534,-0.547
C=C(O)Oc1cccc(C(O)=NCCl)c1,CC(=O)Oc1cccc(C(=O)NCCl)c1,-1.642,-1.680
C=C(O)Oc1cccc(C(=O)NCCl)c1,CC(=O)Oc1cccc(C(=O)NCCl)c1,-1.098,-1.118
N#CC(=N)C(O)OCO,N#CC(N)C(=O)OCO,-0.828,-0.821
N#CC(N)=C(O)OCO,N#CC(N)C(=O)OCO,-0.698,-0.727
OCCc1nnn[nH]1,OCCc1nn[nH]n1,-0.008,0.006
C=CN1CCOC(=C(O)OC)C1,C=CN1CCOC(C(=O)OC)C1,-1.057,-1.036
[O-][N+](O)=C1CC1(F)F,O=[N+]([O-])C1CC1(F)F,-1.207,-1.171